# Bond dissociation enthalpy by substituent, computed (gas phase, 298.15 K, from a machine-learned potential, ±2 kJ/mol)

substituent: molecule | product | bond dissociation enthalpy (kJ/mol)
difluoromethyl: CC#CCC(=O)SCC(F)F | CC#C[CH]C(=O)SCC(F)F + [H] | 342
H: CC#CCC(=O)SC | CC#C[CH]C(=O)SC + [H] | 344
2-oxopropyl: CC#CCC(=O)SCCC(C)=O | CC#C[CH]C(=O)SCCC(C)=O + [H] | 347
amino: CC#CCC(=O)SCN | CC#C[CH]C(=O)SCN + [H] | 347
hydroxymethyl: CC#CCC(=O)SCCO | CC#C[CH]C(=O)SCCO + [H] | 348
4-chlorophenyl: CC#CCC(=O)SCc1ccc(Cl)cc1 | CC#C[CH]C(=O)SCc1ccc(Cl)cc1 + [H] | 349
2-thienyl: CC#CCC(=O)SCc1cccs1 | CC#C[CH]C(=O)SCc1cccs1 + [H] | 349

carbamoyl: NC(=O)c1ccc(CCO)cc1 | NC(=O)c1[c]cc(CCO)cc1 + [H] | 464
methyl: Cc1ccc(CCO)cc1 | Cc1[c]cc(CCO)cc1 + [H] | 471
fluoromethyl: OCCc1ccc(CF)cc1 | OCCc1c[c]c(CF)cc1 + [H] | 471
cyclobutyl: OCCc1ccc(C2CCC2)cc1 | OCCc1c[c]c(C2CCC2)cc1 + [H] | 471
H: (2-hydroxyethyl)benzene (OCCc1ccccc1) | OCCc1c[c]ccc1 + [H] | 471
allyl: C=CCc1ccc(CCO)cc1 | C=CCc1[c]cc(CCO)cc1 + [H] | 471
amino: Nc1ccc(CCO)cc1 | Nc1[c]cc(CCO)cc1 + [H] | 473